## Bond dissociation enthalpies (calculated, gas phase, 298.15 K, some bonds left out, from a machine-learned potential, ±2 kJ/mol)

### O=Cc1ccc(CO)[nH]1

| bond | radicals formed | bond dissociation enthalpy (kJ/mol) |
| --- | --- | --- |
| C-H | O=Cc1[c]cc(CO)[nH]1 + hydrogen atom, [H] | 500.7 |
| C-H | O=Cc1c[c]c(CO)[nH]1 + hydrogen atom, [H] | 500.4 |
| C-C | formyl radical, [CH]=O + OCc1cc[c][nH]1 | 461.3 |
| C-C | O=Cc1cc[c][nH]1 + [CH2]O | 449.0 |
| O-H | [O]Cc1ccc(C=O)[nH]1 + hydrogen atom, [H] | 441.9 |
| N-H | O=CC1=CC=C(CO)[N]1 + hydrogen atom, [H] | 398.2 |
| C-H | O=[C]c1ccc(CO)[nH]1 + hydrogen atom, [H] | 385.1 |
| C-H | O=Cc1ccc([CH]O)[nH]1 + hydrogen atom, [H] | 340.6 |
| C-O | [CH2]c1ccc(C=O)[nH]1 + hydroxyl radical, [OH] | 326.9 |

### O=Cc1ccc(Cc2ccccc2)[nH]1

| bond | radicals formed | bond dissociation enthalpy (kJ/mol) |
| --- | --- | --- |
| C-H | O=Cc1c[c]c(Cc2ccccc2)[nH]1 + hydrogen atom, [H] | 500.1 |
| C-H | O=Cc1[c]cc(Cc2ccccc2)[nH]1 + hydrogen atom, [H] | 499.6 |
| C-H | O=Cc1ccc(Cc2cc[c]cc2)[nH]1 + hydrogen atom, [H] | 473.0 |
| C-H | O=Cc1ccc(Cc2[c]cccc2)[nH]1 + hydrogen atom, [H] | 472.0 |
| C-H | O=Cc1ccc(Cc2c[c]ccc2)[nH]1 + hydrogen atom, [H] | 471.6 |
| C-C | formyl radical, [CH]=O + [c]1ccc(Cc2ccccc2)[nH]1 | 465.6 |
| C-C | O=Cc1cc[c][nH]1 + benzyl radical, [CH2]c1ccccc1 | 415.1 |
| N-H | O=CC1=CC=C(Cc2ccccc2)[N]1 + hydrogen atom, [H] | 402.1 |
| C-H | O=[C]c1ccc(Cc2ccccc2)[nH]1 + hydrogen atom, [H] | 385.0 |
| C-C | [CH2]c1ccc(C=O)[nH]1 + phenyl radical, [c]1ccccc1 | 366.9 |
| C-H | O=Cc1ccc([CH]c2ccccc2)[nH]1 + hydrogen atom, [H] | 333.0 |

### O=Cc1ccc(F)[nH]1

| bond | radicals formed | bond dissociation enthalpy (kJ/mol) |
| --- | --- | --- |
| C-F | O=Cc1cc[c][nH]1 + fluorine atom, [F] | 540.4 |
| C-H | O=Cc1c[c]c(F)[nH]1 + hydrogen atom, [H] | 507.9 |
| C-H | O=Cc1[c]cc(F)[nH]1 + hydrogen atom, [H] | 501.4 |
| C-C | formyl radical, [CH]=O + Fc1cc[c][nH]1 | 468.1 |
| C-H | O=[C]c1ccc(F)[nH]1 + hydrogen atom, [H] | 386.0 |
| N-H | O=CC1=CC=C(F)[N]1 + hydrogen atom, [H] | 378.1 |

### O=Cc1ccc(O)[nH]1

| bond | radicals formed | bond dissociation enthalpy (kJ/mol) |
| --- | --- | --- |
| C-H | O=Cc1c[c]c(O)[nH]1 + hydrogen atom, [H] | 503.1 |
| C-H | O=Cc1[c]cc(O)[nH]1 + hydrogen atom, [H] | 500.4 |
| C-O | O=Cc1cc[c][nH]1 + hydroxyl radical, [OH] | 489.0 |
| C-C | formyl radical, [CH]=O + Oc1cc[c][nH]1 | 472.8 |
| C-H | O=[C]c1ccc(O)[nH]1 + hydrogen atom, [H] | 384.9 |
| N-H | O=CC1=CC=C(O)[N]1 + hydrogen atom, [H] | 356.2 |
| O-H | [O]c1ccc(C=O)[nH]1 + hydrogen atom, [H] | 297.7 |

### O=Cc1ccc([N+](=O)[O-])[nH]1

| bond | radicals formed | bond dissociation enthalpy (kJ/mol) |
| --- | --- | --- |
| C-H | O=Cc1c[c]c([N+](=O)[O-])[nH]1 + hydrogen atom, [H] | 509.7 |
| C-H | O=Cc1[c]cc([N+](=O)[O-])[nH]1 + hydrogen atom, [H] | 503.5 |
| C-C | formyl radical, [CH]=O + O=[N+]([O-])c1cc[c][nH]1 | 450.9 |
| N-H | O=CC1=CC=C([N+](=O)[O-])[N]1 + hydrogen atom, [H] | 426.3 |
| C-H | O=[C]c1ccc([N+](=O)[O-])[nH]1 + hydrogen atom, [H] | 387.5 |
| C-N | O=Cc1cc[c][nH]1 + O=[N+][O-] | 324.4 |

### O=[N+]([O-])c1ccc(Br)[nH]1

| bond | radicals formed | bond dissociation enthalpy (kJ/mol) |
| --- | --- | --- |
| C-H | O=[N+]([O-])c1[c]cc(Br)[nH]1 + hydrogen atom, [H] | 509.0 |
| C-H | O=[N+]([O-])c1c[c]c(Br)[nH]1 + hydrogen atom, [H] | 507.1 |
| N-H | O=[N+]([O-])C1=CC=C(Br)[N]1 + hydrogen atom, [H] | 396.7 |
| C-Br | O=[N+]([O-])c1cc[c][nH]1 + bromine atom, [Br] | 360.7 |
| C-N | O=[N+][O-] + Brc1cc[c][nH]1 | 336.4 |

### O=[N+]([O-])c1ccc(C(F)(F)F)[nH]1

| bond | radicals formed | bond dissociation enthalpy (kJ/mol) |
| --- | --- | --- |
| C-H | O=[N+]([O-])c1[c]cc(C(F)(F)F)[nH]1 + hydrogen atom, [H] | 511.3 |
| C-H | O=[N+]([O-])c1c[c]c(C(F)(F)F)[nH]1 + hydrogen atom, [H] | 506.4 |
| C-C | O=[N+]([O-])c1cc[c][nH]1 + F[C](F)F | 480.0 |
| N-H | O=[N+]([O-])C1=CC=C(C(F)(F)F)[N]1 + hydrogen atom, [H] | 424.2 |
| C-N | O=[N+][O-] + FC(F)(F)c1cc[c][nH]1 | 328.8 |

### O=[N+]([O-])c1ccc(C2CO2)[nH]1

| bond | radicals formed | bond dissociation enthalpy (kJ/mol) |
| --- | --- | --- |
| C-H | O=[N+]([O-])c1[c]cc(C2CO2)[nH]1 + hydrogen atom, [H] | 508.7 |
| C-H | O=[N+]([O-])c1c[c]c(C2CO2)[nH]1 + hydrogen atom, [H] | 502.8 |
| C-C | O=[N+]([O-])c1cc[c][nH]1 + [CH]1CO1 | 493.6 |
| C-H | O=[N+]([O-])c1ccc(C2[CH]O2)[nH]1 + hydrogen atom, [H] | 434.6 |
| N-H | O=[N+]([O-])C1=CC=C(C2CO2)[N]1 + hydrogen atom, [H] | 404.9 |
| C-H | O=[N+]([O-])c1ccc([C]2CO2)[nH]1 + hydrogen atom, [H] | 404.0 |
| C-N | O=[N+][O-] + [c]1ccc(C2CO2)[nH]1 | 339.6 |